Computed electron affinities of radicals (gas phase, 298.15 K, from a machine-learned potential, ±2 kJ/mol):

{"radical": "NC(=O)c1cccc(NC(=O)[CH]S)c1", "anion": "NC(=O)c1cccc(NC(=O)[CH-]S)c1", "electron_affinity_kj_per_mol": 228}
{"radical": "NC(=O)c1cccc(NC(=O)C[S])c1", "anion": "NC(=O)c1cccc(NC(=O)C[S-])c1", "electron_affinity_kj_per_mol": 296}
{"radical": "[NH]C(=O)c1cccc(NC(=O)CS)c1", "anion": "[NH-]C(=O)c1cccc(NC(=O)CS)c1", "electron_affinity_kj_per_mol": 311}
{"radical": "NC(=O)c1cccc([N]C(=O)CS)c1", "anion": "NC(=O)c1cccc([N-]C(=O)CS)c1", "electron_affinity_kj_per_mol": 319}
{"radical": "[S]c1nnns1", "anion": "[S-]c1nnns1", "electron_affinity_kj_per_mol": 350}